Reaction thermochemistry, computed (isolated molecules, 298.15 K, machine-learned potential, ±3 kJ/mol)

reaction,type,ΔH (kJ/mol)
CC(=O)c1cc(O)no1 + chlorine (ClCl) -> O=C(CCl)c1cc(O)no1 + hydrogen chloride (Cl),chlorination of a saturated carbon,-95.7
CC(=O)c1cc(O)no1 + methylamine (CN) -> CN=C(C)c1cc(O)no1 + water (O),imine formation with methylamine,-10.0
CC(=O)c1cc(O)no1 + hydrogen cyanide (C#N) -> CC(O)(C#N)c1cc(O)no1,addition of hydrogen cyanide to the carbonyl group,-29.0
CC(=O)c1cc(O)no1 + methane (C) -> acetaldehyde (CC=O) + Cc1cc(O)no1,exchange of groups with methane,24.3
CC(=O)c1cc(O)no1 + water (O) -> CC(O)(O)c1cc(O)no1,hydration of the carbonyl group,-15.0
CC(=O)c1cc(O)no1 + methanol (CO) -> COC(C)(O)c1cc(O)no1,addition of methanol to the carbonyl group,-34.4
CC(=O)c1cc(O)no1 + chlorine (ClCl) -> CC(=O)c1onc(O)c1Cl + hydrogen chloride (Cl),chlorination of the aromatic ring,-93.6
CC(=O)c1cc(O)no1 + hydroxylamine (NO) -> CC(=NO)c1cc(O)no1 + water (O),oxime formation,-50.0